**Conformers, computed (gas phase, atoms numbered as in the SMILES, hydrogens last, from a machine-learned potential, ±0.1 kcal/mol)**

CC(=O)c1ncno1:

| conformer | shape | ΔE (kcal/mol) |
| --- | --- | --- |
| 1 | C1-C2-C4-N5 0° | 0.00 |
| 2 | C1-C2-C4-N5 -180° | 1.55 |

CC(=O)c1nn(C(=O)c2nnno2)c2c(F)cccc12:

| conformer | shape | ΔE (kcal/mol) |
| --- | --- | --- |
| 1 | C1-C2-C4-N5 1°; N5-N6-C7-O8 178°; N6-C7-C9-N10 -99° | 0.00 |
| 2 | C1-C2-C4-N5 0°; N5-N6-C7-O8 27°; N6-C7-C9-N10 45° | 2.27 |
| 3 | C1-C2-C4-N5 -1°; N5-N6-C7-O8 -24°; N6-C7-C9-N10 140° | 3.33 |
| 4 | C1-C2-C4-N5 -174°; N5-N6-C7-O8 -173°; N6-C7-C9-N10 94° | 6.45 |
| 5 | C1-C2-C4-N5 -176°; N5-N6-C7-O8 29°; N6-C7-C9-N10 42° | 9.16 |